# Calculated electron affinities of radicals (isolated molecules, 298.15 K, ±2 kJ/mol)

| radical | anion | electron affinity (kJ/mol) |
| --- | --- | --- |
| [O]P(=O)(O)Oc1ccc(CO)o1 | O=P([O-])(O)Oc1ccc(CO)o1 | 378.7 |